## Calculated enthalpies of isomers of C12H19NSSi (gas phase, 298.15 K, from a machine-learned potential, ±0.2 kcal/mol)

isomer	ΔH relative to the lowest isomer listed (kcal/mol)
C#C[C@@H]1C[C@@](C)([Si](C)(C)C)[C@@H](C#N)CS1	2.1
C#C[C@@H]1C[C@@](C)([Si](C)(C)C)[C@H](C#N)CS1	1.3
C#C[C@@H]1C[C@](C)([Si](C)(C)C)[C@H](C#N)CS1	1.2
C#C[C@@H]1C[C@](C)([Si](C)(C)C)[C@@H](C#N)CS1	0.0